# Conformers (computed, isolated molecules, atoms numbered as in the SMILES, hydrogens last, ±0.1 kcal/mol)

## N[C@H](CCl)C(=O)O

conformer: shape | relative energy (kcal/mol)
1: H8-N1-C2-C3 -85°; N1-C2-C3-Cl4 -54°; N1-C2-C5-O6 168°; C2-C5-O7-H13 3°; hydrogen bond O7-H···N1 1.92 Å | 0.00
2: H8-N1-C2-C3 60°; N1-C2-C3-Cl4 -66°; N1-C2-C5-O6 -4°; C2-C5-O7-H13 179° | 0.12
3: H8-N1-C2-C3 -80°; N1-C2-C3-Cl4 61°; N1-C2-C5-O6 162°; C2-C5-O7-H13 4°; hydrogen bond O7-H···N1 1.94 Å | 0.22
4: H8-N1-C2-C3 179°; N1-C2-C3-Cl4 -63°; N1-C2-C5-O6 177°; C2-C5-O7-H13 -179° | 1.19
5: H8-N1-C2-C3 -46°; N1-C2-C3-Cl4 62°; N1-C2-C5-O6 29°; C2-C5-O7-H13 -177° | 1.43

## NC[C@H](B(O)O)C(=O)O

1: H10-N1-C2-C3 71°; N1-C2-C3-B4 55°; C2-C3-B4-O5 -28°; C3-B4-O5-H15 -1°; C3-B4-O6-H16 179°; hydrogen bond N1-H···O8 2.25 Å; hydrogen bond O5-H···N1 1.83 Å | 0.00
2: H10-N1-C2-C3 -170°; N1-C2-C3-B4 48°; C2-C3-B4-O5 158°; C3-B4-O5-H15 179°; C3-B4-O6-H16 -3°; hydrogen bond O6-H···N1 1.82 Å | 2.66
3: H10-N1-C2-C3 -71°; N1-C2-C3-B4 -60°; C2-C3-B4-O5 -147°; C3-B4-O5-H15 -179°; C3-B4-O6-H16 -1°; hydrogen bond O6-H···N1 1.88 Å | 2.80
4: H10-N1-C2-C3 174°; N1-C2-C3-B4 -47°; C2-C3-B4-O5 114°; C3-B4-O5-H15 -178°; C3-B4-O6-H16 177° | 9.45
5: H10-N1-C2-C3 -170°; N1-C2-C3-B4 -173°; C2-C3-B4-O5 30°; C3-B4-O5-H15 178°; C3-B4-O6-H16 -180° | 10.87

## NC[C@H](C(=O)O)c1ccc(C(F)(F)F)cc1

1: H17-N1-C2-C3 71°; N1-C2-C3-C4 64°; C2-C3-C4-O5 145°; C3-C4-O6-H22 3°; C2-C3-C7-C8 -74°; hydrogen bond O6-H···N1 1.77 Å | 0.00
2: H17-N1-C2-C3 79°; N1-C2-C3-C4 -60°; C2-C3-C4-O5 -23°; C3-C4-O6-H22 178°; C2-C3-C7-C8 -110° | 0.11
3: H17-N1-C2-C3 165°; N1-C2-C3-C4 -64°; C2-C3-C4-O5 -140°; C3-C4-O6-H22 -6°; C2-C3-C7-C8 -106°; hydrogen bond O6-H···N1 1.77 Å | 1.01
4: H17-N1-C2-C3 -55°; N1-C2-C3-C4 67°; C2-C3-C4-O5 -40°; C3-C4-O6-H22 178°; C2-C3-C7-C8 -94° | 1.28

## NC[C@H](C(=O)O)c1ccc(F)cc1

1: H14-N1-C2-C3 -170°; N1-C2-C3-C4 64°; C2-C3-C4-O5 144°; C3-C4-O6-H19 3°; C2-C3-C7-C8 99°; hydrogen bond O6-H···N1 1.78 Å | 0.00
2: H14-N1-C2-C3 -164°; N1-C2-C3-C4 -59°; C2-C3-C4-O5 -24°; C3-C4-O6-H19 178°; C2-C3-C7-C8 68° | 0.18
3: H14-N1-C2-C3 -67°; N1-C2-C3-C4 -175°; C2-C3-C4-O5 -30°; C3-C4-O6-H19 177°; C2-C3-C7-C8 -111° | 0.93
4: H14-N1-C2-C3 -76°; N1-C2-C3-C4 -64°; C2-C3-C4-O5 -142°; C3-C4-O6-H19 -5°; C2-C3-C7-C8 -103°; hydrogen bond O6-H···N1 1.77 Å | 1.13
5: H14-N1-C2-C3 -78°; N1-C2-C3-C4 -62°; C2-C3-C4-O5 -48°; C3-C4-O6-H19 178°; C2-C3-C7-C8 61° | 1.35

## NC[C@H](C=O)C(=O)O

1: H9-N1-C2-C3 166°; N1-C2-C3-C4 67°; C2-C3-C4-O5 0°; C2-C3-C6-O7 -154°; C3-C6-O8-H15 3°; hydrogen bond O8-H···N1 1.74 Å | 0.00
2: H9-N1-C2-C3 -166°; N1-C2-C3-C4 -174°; C2-C3-C4-O5 6°; C2-C3-C6-O7 147°; C3-C6-O8-H15 1°; hydrogen bond O8-H···N1 1.75 Å | 2.16
3: H9-N1-C2-C3 76°; N1-C2-C3-C4 62°; C2-C3-C4-O5 -163°; C2-C3-C6-O7 -20°; C3-C6-O8-H15 -12°; hydrogen bond O8-H···O5 1.79 Å | 2.46
4: H9-N1-C2-C3 -77°; N1-C2-C3-C4 68°; C2-C3-C4-O5 8°; C2-C3-C6-O7 127°; C3-C6-O8-H15 179° | 3.27
5: H9-N1-C2-C3 -166°; N1-C2-C3-C4 -67°; C2-C3-C4-O5 -2°; C2-C3-C6-O7 0°; C3-C6-O8-H15 -180° | 3.47

## NC[C@H](CC1CC1)C(=O)O

1: H11-N1-C2-C3 73°; N1-C2-C3-C4 -170°; C2-C3-C4-C5 -60°; C3-C4-C5-C6 90°; C2-C3-C8-O9 144°; hydrogen bond O10-H···N1 1.77 Å | 0.00
2: H11-N1-C2-C3 -164°; N1-C2-C3-C4 -168°; C2-C3-C4-C5 162°; C3-C4-C5-C6 -82°; C2-C3-C8-O9 134°; hydrogen bond O10-H···N1 1.79 Å | 0.31
3: H11-N1-C2-C3 -170°; N1-C2-C3-C4 -170°; C2-C3-C4-C5 -50°; C3-C4-C5-C6 -151°; C2-C3-C8-O9 149°; hydrogen bond O10-H···N1 1.77 Å | 0.37
4: H11-N1-C2-C3 71°; N1-C2-C3-C4 56°; C2-C3-C4-C5 63°; C3-C4-C5-C6 -89°; C2-C3-C8-O9 11° | 0.78
5: H11-N1-C2-C3 167°; N1-C2-C3-C4 75°; C2-C3-C4-C5 -65°; C3-C4-C5-C6 167°; C2-C3-C8-O9 -156°; hydrogen bond O10-H···N1 1.73 Å | 1.02